# Electron affinities of radicals (calculated, isolated molecules, 298.15 K, ±2 kJ/mol)

radical                                    anion                                       electron affinity (kJ/mol)
C[Si](C)(C)CC(=O)N[O]                      C[Si](C)(C)CC(=O)N[O-]                      163
C[Si](C)(C)CC(=O)[N]O                      C[Si](C)(C)CC(=O)[N-]O                      232
C[Si](C)(C)[CH]C(=O)NO                     C[Si](C)(C)[CH-]C(=O)NO                     232
C[C](C=O)C(N)=O                            C[C-](C=O)C(N)=O                            253
O=C([CH]C(O)c1ccc([N+](=O)[O-])cc1)CC1CO1  O=C([CH-]C(O)c1ccc([N+](=O)[O-])cc1)CC1CO1  278
O=C([CH]C1CO1)CC(O)c1ccc([N+](=O)[O-])cc1  O=C([CH-]C1CO1)CC(O)c1ccc([N+](=O)[O-])cc1  286
CC(C=O)C([NH])=O                           CC(C=O)C([NH-])=O                           317
[O]C(CC(=O)CC1CO1)c1ccc([N+](=O)[O-])cc1   O=C(CC1CO1)CC([O-])c1ccc([N+](=O)[O-])cc1   323